Computed conformers of COCC(C)(C)[C@@H]1CC[C@@H]2S[C@@H](N)C[C@H]2C1 (gas phase, atoms numbered as in the SMILES, hydrogens last, from a machine-learned potential, ±0.004 eV):

conformer,shape,relative energy (eV)
1,C1-O2-C3-C4 180°; O2-C3-C4-C5 179°; C3-C4-C7-C8 168°; S11-C12-N13-H35 -64°; C4 on C7 axial; S11 on C10 equatorial; C14 on C15 equatorial,0.000
2,C1-O2-C3-C4 -179°; O2-C3-C4-C5 66°; C3-C4-C7-C8 -41°; S11-C12-N13-H35 -64°; C4 on C7 axial; S11 on C10 equatorial; C14 on C15 equatorial,0.004
3,C1-O2-C3-C4 -179°; O2-C3-C4-C5 -163°; C3-C4-C7-C8 80°; S11-C12-N13-H35 -64°; C4 on C7 axial; S11 on C10 equatorial; C14 on C15 equatorial,0.016
4,C1-O2-C3-C4 179°; O2-C3-C4-C5 -178°; C3-C4-C7-C8 -84°; S11-C12-N13-H35 -65°; C4 on C7 axial; S11 on C10 equatorial; C14 on C15 equatorial,0.053
5,C1-O2-C3-C4 179°; O2-C3-C4-C5 56°; C3-C4-C7-C8 175°; S11-C12-N13-H35 -66°,0.056